Electron affinities of radicals (computed, gas phase, 298.15 K, ±0.03 eV)

radical: anion; electron affinity (eV)
[C]#Cc1cncc(C(C)C)c1: [C-]#Cc1cncc(C(C)C)c1; 3.374
C[N]S(=O)(=O)c1nc(S(C)(=O)=O)n(CC=O)n1: C[N-]S(=O)(=O)c1nc(S(C)(=O)=O)n(CC=O)n1; 3.441
[CH2]S(=O)(=O)c1nc(S(=O)(=O)NC)nn1CC=O: [CH2-]S(=O)(=O)c1nc(S(=O)(=O)NC)nn1CC=O; 3.281
CNS(=O)(=O)c1nc(S(C)(=O)=O)n([CH]C=O)n1: CNS(=O)(=O)c1nc(S(C)(=O)=O)n([CH-]C=O)n1; 3.383